A molecule relaxed and distorted: calculated positions (Å); atoms in the order of the SMILES, hydrogens last

CN(C)/C=C/C(=O)OCC(N)=O

1.761 eV higher:
atom x y z
C1 0.831 2.215 -2.356
N2 1.742 1.303 -1.665
C3 3.070 1.576 -1.515
C4 1.171 0.314 -0.830
C5 -0.136 0.163 -0.594
C6 -0.530 -0.909 0.245
O7 0.193 -1.650 0.959
O8 -1.897 -0.985 0.351
C9 -2.386 -2.079 1.163
C10 -2.589 -1.683 2.528
N11 -1.389 -1.335 3.227
O12 -3.612 -1.832 3.209
H13 1.509 2.636 -3.188
H14 0.418 2.840 -1.700
H15 0.083 1.608 -2.901
H16 3.665 0.879 -0.988
H17 3.577 1.780 -2.523
H18 3.241 2.544 -0.912
H19 1.793 -0.195 -0.282
H20 -0.946 0.742 -1.162
H21 -3.443 -2.251 0.752
H22 -1.823 -2.967 1.038
H23 -0.490 -1.468 2.795
H24 -1.465 -1.147 4.248

Relaxed:
atom x y z
C1 0.856 2.179 -2.386
N2 1.699 1.254 -1.665
C3 3.089 1.621 -1.499
C4 1.136 0.361 -0.827
C5 -0.189 0.139 -0.644
C6 -0.580 -0.920 0.264
O7 0.169 -1.656 0.885
O8 -1.924 -1.004 0.365
C9 -2.448 -2.077 1.153
C10 -2.577 -1.741 2.635
N11 -1.437 -1.339 3.238
O12 -3.646 -1.852 3.205
H13 1.456 2.703 -3.125
H14 0.398 2.914 -1.716
H15 0.065 1.638 -2.899
H16 3.617 0.814 -0.999
H17 3.547 1.787 -2.472
H18 3.197 2.531 -0.904
H19 1.831 -0.250 -0.264
H20 -0.967 0.706 -1.128
H21 -3.448 -2.259 0.777
H22 -1.822 -2.961 1.031
H23 -0.559 -1.423 2.752
H24 -1.465 -1.169 4.226